Conformers (computed, gas phase, atoms numbered as in the SMILES, hydrogens last, ±0.1 kcal/mol)

O=C(c1ccoc1)[C@@H]1CSc2[nH]ncc21

| conformer | shape | energy above the lowest (kcal/mol) |
| --- | --- | --- |
| 1 | O1-C2-C3-C4 5°; O1-C2-C8-C9 12° | 0.00 |
| 2 | O1-C2-C3-C4 -175°; O1-C2-C8-C9 9° | 0.58 |
| 3 | O1-C2-C3-C4 4°; O1-C2-C8-C9 -104° | 0.86 |
| 4 | O1-C2-C3-C4 -6°; O1-C2-C8-C9 103° | 1.86 |

O=C(c1ccoc1)c1cccc2c1CC2

| conformer | shape | energy above the lowest (kcal/mol) |
| --- | --- | --- |
| 1 | O1-C2-C3-C4 -13°; O1-C2-C8-C9 148° | 0.00 |
| 2 | O1-C2-C3-C4 15°; O1-C2-C8-C9 36° | 0.23 |
| 3 | O1-C2-C3-C4 -157°; O1-C2-C8-C9 -153° | 0.86 |
| 4 | O1-C2-C3-C4 155°; O1-C2-C8-C9 -32° | 1.05 |

O=C(c1ccsn1)[C@@H]1CCC[C@@H](Nc2nc[nH]n2)N1

| conformer | shape | energy above the lowest (kcal/mol) |
| --- | --- | --- |
| 1 | O1-C2-C3-C4 -6°; O1-C2-C8-C9 104°; C11-C12-N13-C14 74°; C12-N13-C14-N15 164°; C2 on C8 axial; N13 on C12 equatorial | 0.00 |
| 2 | O1-C2-C3-C4 -4°; O1-C2-C8-C9 -100°; C11-C12-N13-C14 -80°; C12-N13-C14-N15 22°; C2 on C8 equatorial; N13 on C12 axial; hydrogen bond N19-H···N7 2.17 Å | 0.28 |
| 3 | O1-C2-C3-C4 23°; O1-C2-C8-C9 5°; C11-C12-N13-C14 -175°; C12-N13-C14-N15 38°; C2 on C8 axial; N13 on C12 equatorial | 0.68 |
| 4 | O1-C2-C3-C4 -2°; O1-C2-C8-C9 96°; C11-C12-N13-C14 -146°; C12-N13-C14-N15 166°; C2 on C8 axial; N13 on C12 equatorial | 2.31 |

O=C(c1ccsn1)[C@@H]1CCC[C@H](Nc2nc[nH]n2)N1

| conformer | shape | energy above the lowest (kcal/mol) |
| --- | --- | --- |
| 1 | O1-C2-C3-C4 7°; O1-C2-C8-C9 1°; C11-C12-N13-C14 173°; C12-N13-C14-N15 163°; C2 on C8 equatorial; N13 on C12 equatorial; hydrogen bond N19-H···N7 2.26 Å | 0.00 |
| 2 | O1-C2-C3-C4 -12°; O1-C2-C8-C9 118°; C11-C12-N13-C14 175°; C12-N13-C14-N15 165°; C2 on C8 equatorial; N13 on C12 equatorial | 0.36 |
| 3 | O1-C2-C3-C4 5°; O1-C2-C8-C9 1°; C11-C12-N13-C14 72°; C12-N13-C14-N15 -162°; C2 on C8 equatorial; N13 on C12 equatorial; hydrogen bond N19-H···N7 2.26 Å | 0.91 |
| 4 | O1-C2-C3-C4 -11°; O1-C2-C8-C9 118°; C11-C12-N13-C14 72°; C12-N13-C14-N15 -162°; C2 on C8 equatorial; N13 on C12 equatorial | 1.34 |
| 5 | O1-C2-C3-C4 -1°; O1-C2-C8-C9 96°; C11-C12-N13-C14 78°; C12-N13-C14-N15 161°; C2 on C8 equatorial; N13 on C12 equatorial | 1.34 |

O=C(c1cn[nH]c1)[C@@H]1CCCS1

| conformer | shape | energy above the lowest (kcal/mol) |
| --- | --- | --- |
| 1 | O1-C2-C3-C4 -179°; O1-C2-C8-C9 8° | 0.00 |
| 2 | O1-C2-C3-C4 1°; O1-C2-C8-C9 7° | 0.19 |
| 3 | O1-C2-C3-C4 179°; O1-C2-C8-C9 10° | 0.84 |
| 4 | O1-C2-C3-C4 -1°; O1-C2-C8-C9 8° | 0.95 |

O=C(c1cn[nH]c1)c1nnc2c(n1)[C@@H]1[C@@H](/C=N/O)CN[C@@H]21

| conformer | shape | energy above the lowest (kcal/mol) |
| --- | --- | --- |
| 1 | O1-C2-C3-C4 4°; O1-C2-C8-N9 161°; C14-C15-C16-N17 -132°; C16-N17-O18-H28 -178° | 0.00 |
| 2 | O1-C2-C3-C4 -1°; O1-C2-C8-N9 -164°; C14-C15-C16-N17 108°; C16-N17-O18-H28 -179° | 0.01 |
| 3 | O1-C2-C3-C4 -2°; O1-C2-C8-N9 -170°; C14-C15-C16-N17 109°; C16-N17-O18-H28 -179° | 0.02 |
| 4 | O1-C2-C3-C4 -4°; O1-C2-C8-N9 -161°; C14-C15-C16-N17 -2°; C16-N17-O18-H28 177° | 0.05 |
| 5 | O1-C2-C3-C4 177°; O1-C2-C8-N9 151°; C14-C15-C16-N17 -133°; C16-N17-O18-H28 -178° | 0.73 |